## Geometry, calculated (isolated molecules, Å, at the energy minimum)

### NS(=O)(=O)c1c(O)cnc2c(OC(F)(F)F)c(S)c(O)cc12, C10H7F3N2O5S2

29
NS(=O)(=O)c1c(O)cnc2c(OC(F)(F)F)c(S)c(O)cc12 C10H7F3N2O5S2
N -0.417 -1.781 -3.270
S -0.868 -2.542 -1.898
O -0.399 -3.901 -1.961
O -2.252 -2.267 -1.716
C 0.075 -1.748 -0.646
C 1.033 -2.446 0.065
O 1.359 -3.733 -0.062
C 1.794 -1.741 1.049
N 1.639 -0.485 1.333
C 0.682 0.213 0.656
C 0.521 1.583 0.970
O 1.358 2.141 1.918
C 0.954 2.095 3.208
F 0.652 0.874 3.624
F 1.934 2.574 3.945
F -0.135 2.847 3.420
C -0.371 2.384 0.291
S -0.470 4.137 0.524
C -1.181 1.789 -0.711
O -2.082 2.522 -1.392
C -1.076 0.451 -1.013
C -0.134 -0.357 -0.353
H 0.270 -2.295 -3.801
H -1.213 -1.481 -3.813
H 0.793 -4.131 -0.748
H 2.552 -2.302 1.581
H -1.242 4.121 1.617
H -2.027 3.432 -1.062
H -1.747 0.048 -1.753

Rotational constants (GHz): 0.423, 0.165, 0.127

### NS(=O)(=O)c1c(O)ncnc1C(=O)O, C5H5N3O5S

19
NS(=O)(=O)c1c(O)ncnc1C(=O)O C5H5N3O5S
N -1.836 1.798 -0.805
S -1.754 0.680 0.343
O -1.986 1.392 1.573
O -2.568 -0.419 -0.021
C -0.080 0.061 0.476
C 0.633 0.150 1.706
O 0.188 0.770 2.775
N 1.833 -0.411 1.857
C 2.326 -1.076 0.829
N 1.756 -1.226 -0.364
C 0.565 -0.646 -0.537
C 0.045 -0.829 -1.953
O -0.872 -0.210 -2.426
O 0.733 -1.720 -2.646
H -1.416 2.680 -0.558
H -1.626 1.427 -1.726
H -0.704 1.129 2.581
H 3.290 -1.546 0.969
H 1.473 -2.001 -2.074

Rotational constants (GHz): 0.818, 0.725, 0.418

### NS(=O)(=O)c1c([N+](=O)[O-])coc1OC(F)(F)F, C5H3F3N2O6S

20
NS(=O)(=O)c1c([N+](=O)[O-])coc1OC(F)(F)F C5H3F3N2O6S
N 0.492 2.267 -1.712
S 0.383 0.657 -1.662
O -0.700 0.274 -2.494
O 1.699 0.148 -1.820
C -0.105 0.222 -0.022
C -1.336 0.465 0.679
N -2.435 1.309 0.297
O -2.244 2.114 -0.605
O -3.475 1.181 0.922
C -1.287 -0.197 1.859
O -0.106 -0.844 1.960
C 0.585 -0.589 0.822
O 1.817 -1.110 0.756
C 1.914 -2.428 0.367
F 1.225 -2.663 -0.733
F 1.459 -3.236 1.315
F 3.184 -2.670 0.164
H 1.292 2.642 -1.227
H -0.386 2.737 -1.544
H -1.976 -0.278 2.677

Rotational constants (GHz): 0.713, 0.343, 0.258

### NS(=O)(=O)c1cc(B(O)O)ccc1NO, C6H9BN2O5S

24
NS(=O)(=O)c1cc(B(O)O)ccc1NO C6H9BN2O5S
N -2.726 -0.125 -1.972
S -1.965 -1.282 -1.099
O -2.924 -1.735 -0.139
O -1.370 -2.171 -2.036
C -0.682 -0.465 -0.213
C 0.638 -0.730 -0.546
C 1.689 -0.080 0.107
B 3.170 -0.383 -0.261
O 4.147 0.280 0.428
O 3.408 -1.294 -1.251
C 1.359 0.846 1.101
C 0.042 1.120 1.447
C -0.998 0.461 0.798
N -2.350 0.745 1.065
O -2.515 1.475 2.267
H -2.140 0.240 -2.709
H -3.110 0.600 -1.378
H 0.840 -1.454 -1.324
H 5.045 0.064 0.175
H 4.329 -1.465 -1.444
H 2.154 1.362 1.622
H -0.191 1.827 2.227
H -2.887 -0.112 1.157
H -2.964 2.273 1.980

Rotational constants (GHz): 0.798, 0.376, 0.270

### NS(=O)(=O)c1cc(C(=O)C[C@@H]2CCNCCO2)ccn1, C12H17N3O4S

37
NS(=O)(=O)c1cc(C(=O)C[C@@H]2CCNCCO2)ccn1 C12H17N3O4S
N 1.027 -0.648 5.090
S 0.916 0.176 3.692
O -0.204 1.052 3.802
O 2.220 0.659 3.389
C 0.513 -1.033 2.445
C -0.384 -0.695 1.442
C -0.596 -1.631 0.433
C -1.513 -1.390 -0.734
O -1.583 -2.226 -1.614
C -2.333 -0.124 -0.814
C -1.597 1.048 -1.477
C -0.972 0.677 -2.830
C 0.496 0.259 -2.774
N 1.377 1.425 -2.755
C 1.506 2.053 -1.449
C 0.180 2.573 -0.935
O -0.661 1.504 -0.518
C 0.082 -2.845 0.505
C 0.940 -3.080 1.571
N 1.166 -2.186 2.538
H 0.131 -0.989 5.410
H 1.731 -1.372 5.046
H -0.858 0.273 1.447
H -3.206 -0.364 -1.418
H -2.663 0.195 0.175
H -2.345 1.833 -1.640
H -1.033 1.528 -3.509
H -1.563 -0.130 -3.266
H 0.722 -0.304 -3.678
H 0.678 -0.410 -1.921
H 2.295 1.147 -3.073
H 1.903 1.370 -0.684
H 2.197 2.892 -1.542
H 0.351 3.185 -0.051
H -0.319 3.182 -1.693
H -0.068 -3.586 -0.266
H 1.471 -4.019 1.657

Rotational constants (GHz): 0.486, 0.222, 0.186

### NS(=O)(=O)c1cc(C(=O)Nc2ccc3ccccc3c2)ccn1, C16H13N3O3S

36
NS(=O)(=O)c1cc(C(=O)Nc2ccc3ccccc3c2)ccn1 C16H13N3O3S
N 4.067 5.222 0.878
S 2.497 4.827 1.018
O 1.747 6.019 0.824
O 2.363 4.031 2.194
C 2.141 3.755 -0.362
C 1.347 2.636 -0.162
C 1.044 1.854 -1.274
C 0.188 0.617 -1.229
O -0.359 0.209 -2.236
N 0.107 0.027 -0.006
C -0.608 -1.131 0.355
C -0.447 -1.557 1.699
C -1.095 -2.668 2.157
C -1.942 -3.417 1.303
C -2.627 -4.572 1.748
C -3.441 -5.272 0.895
C -3.603 -4.844 -0.441
C -2.950 -3.727 -0.897
C -2.102 -2.985 -0.038
C -1.422 -1.830 -0.502
C 1.542 2.248 -2.511
C 2.340 3.382 -2.588
N 2.646 4.137 -1.530
H 4.686 4.444 1.051
H 4.264 5.705 0.012
H 0.980 2.430 0.833
H 0.673 0.423 0.723
H 0.197 -0.992 2.362
H -0.966 -2.987 3.183
H -2.498 -4.893 2.773
H -3.961 -6.154 1.242
H -4.247 -5.401 -1.106
H -3.073 -3.397 -1.920
H -1.545 -1.509 -1.523
H 1.303 1.667 -3.389
H 2.754 3.701 -3.535

Rotational constants (GHz): 0.680, 0.088, 0.080